**Computed bond dissociation enthalpy by substituent (gas phase, 298.15 K, machine-learned potential, ±2 kJ/mol)**

substituent	molecule	product	bond dissociation enthalpy (kJ/mol)
methylthio	CSCC(=O)NCCC(C)=O	CSC[C]=O + CC(=O)CC[NH]	421
2-furyl	CC(=O)CCNC(=O)Cc1ccco1	CC(=O)CC[NH] + O=[C]Cc1ccco1	425
2-hydroxyethyl	CC(=O)CCNC(=O)CCCO	CC(=O)CC[NH] + O=[C]CCCO	418
H	CC(=O)CCNC(C)=O	CC(=O)CC[NH] + C[C]=O	412
chloro	CC(=O)CCNC(=O)CCl	CC(=O)CC[NH] + O=[C]CCl	422
cyclobutyl	CC(=O)CCNC(=O)CC1CCC1	CC(=O)CC[NH] + O=[C]CC1CCC1	415

substituent	molecule	product	bond dissociation enthalpy (kJ/mol)
2-furyl	CP(C)COC(=S)Cc1ccco1	CP(C)[CH]OC(=S)Cc1ccco1 + [H]	402
H	CC(=S)OCP(C)C	CC(=S)O[CH]P(C)C + [H]	396
ethyl	CCCC(=S)OCP(C)C	CCCC(=S)O[CH]P(C)C + [H]	396
chloro	CP(C)COC(=S)CCl	CP(C)[CH]OC(=S)CCl + [H]	398
propynyl	CC#CCC(=S)OCP(C)C	CC#CCC(=S)O[CH]P(C)C + [H]	398
oxiranyl	CP(C)COC(=S)CC1CO1	CP(C)[CH]OC(=S)CC1CO1 + [H]	399
benzyl	CP(C)COC(=S)CCc1ccccc1	CP(C)[CH]OC(=S)CCc1ccccc1 + [H]	398

substituent	molecule	product	bond dissociation enthalpy (kJ/mol)
cyclopropyl	NCC(CO)CC1CC1	[NH]CC(CO)CC1CC1 + [H]	419
methoxymethyl	COCCC(CN)CO	COCCC(C[NH])CO + [H]	419
ethyl	CCCC(CN)CO	CCCC(C[NH])CO + [H]	420
benzyl	NCC(CO)CCc1ccccc1	[NH]CC(CO)CCc1ccccc1 + [H]	421
4-methylphenyl	Cc1ccc(CC(CN)CO)cc1	Cc1ccc(CC(C[NH])CO)cc1 + [H]	419
carbamoyl	NCC(CO)CC(N)=O	[NH]CC(CO)CC(N)=O + [H]	419
H	CC(CN)CO	CC(C[NH])CO + [H]	420